Geometry (computed, isolated molecules, Å, at the energy minimum)

**O=C(NCCOc1ncnnc1C(F)(F)F)Nc1ncncn1, C10H9F3N8O2**

Rotational constants (GHz): 0.355, 0.278, 0.199

32
C10H9F3N8O2
O -1.80 2.91 -0.50
C -1.71 1.70 -0.42
N -1.67 1.01 0.74
C -1.40 1.72 1.97
C 0.07 2.10 2.08
O 0.85 0.89 2.05
C 1.35 0.48 0.90
N 1.37 1.24 -0.17
C 1.89 0.66 -1.27
N 2.35 -0.57 -1.39
N 2.33 -1.34 -0.29
C 1.86 -0.84 0.83
C 1.82 -1.77 2.02
F 2.45 -1.23 3.07
F 0.55 -1.99 2.39
F 2.38 -2.94 1.77
N -1.67 0.94 -1.60
C -1.28 -0.35 -1.83
N -1.16 -0.69 -3.12
C -0.80 -1.94 -3.33
N -0.55 -2.86 -2.39
C -0.68 -2.41 -1.16
N -1.05 -1.18 -0.80
H -1.47 0.02 0.68
H -1.68 1.08 2.80
H -2.00 2.63 2.00
H 0.37 2.75 1.27
H 0.29 2.56 3.04
H 1.92 1.27 -2.16
H -1.76 1.50 -2.43
H -0.70 -2.25 -4.36
H -0.48 -3.10 -0.35

**O=C(COc1ccccc1)C[C@H](O)CF, C11H13FO3**

Rotational constants (GHz): 1.273, 0.236, 0.205

28
C11H13FO3
O -2.40 -1.65 0.95
C -1.55 -0.83 0.68
C -0.32 -1.30 -0.08
O 0.62 -0.25 -0.17
C 1.75 -0.49 -0.90
C 2.04 -1.71 -1.51
C 3.23 -1.84 -2.23
C 4.12 -0.78 -2.33
C 3.81 0.43 -1.71
C 2.64 0.58 -0.99
C -1.67 0.63 1.03
C -2.93 0.92 1.81
O -4.10 0.62 1.07
C -3.04 2.39 2.14
F -1.95 2.78 2.91
H -0.65 -1.62 -1.07
H 0.09 -2.17 0.44
H 1.37 -2.55 -1.44
H 3.45 -2.78 -2.71
H 5.04 -0.89 -2.89
H 4.50 1.27 -1.78
H 2.39 1.51 -0.50
H -1.65 1.20 0.10
H -0.78 0.93 1.58
H -2.91 0.36 2.75
H -4.09 -0.34 0.95
H -3.05 2.99 1.23
H -3.95 2.59 2.71

**O=NOCCCCBr, C4H8BrNO2**

Rotational constants (GHz): 4.516, 0.457, 0.452

16
C4H8BrNO2
O -1.33 -2.78 -2.12
N -1.25 -2.43 -1.00
O -0.09 -1.64 -0.80
C -0.07 -1.18 0.56
C -0.74 0.17 0.70
C -0.19 1.23 -0.26
C 1.32 1.40 -0.22
Br 1.97 1.86 1.56
H 0.98 -1.14 0.83
H -0.56 -1.92 1.19
H -1.81 0.06 0.52
H -0.61 0.51 1.73
H -0.66 2.19 -0.04
H -0.44 0.96 -1.28
H 1.84 0.49 -0.50
H 1.64 2.21 -0.87